Conformers, calculated (gas phase, atoms numbered as in the SMILES, hydrogens last, ±0.1 kcal/mol):

N#C[C@H]1CCO[C@@H]2CCCCN[C@]12/C=N/c1ccncc1

| conformer | shape | relative energy (kcal/mol) |
| --- | --- | --- |
| 1 | N12-C13-C14-N15 -2°; C14-N15-C16-C17 -136°; C2 on C3 axial; C8 on C7 equatorial; N12 on C13 axial; C14 on C13 equatorial; hydrogen bond N12-H···N15 2.10 Å | 0.00 |
| 2 | N12-C13-C14-N15 -100°; C14-N15-C16-C17 -53°; C2 on C3 axial; C8 on C7 equatorial; N12 on C13 axial; C14 on C13 equatorial | 3.88 |
| 3 | N12-C13-C14-N15 -76°; C14-N15-C16-C17 57°; C2 on C3 axial; C8 on C7 equatorial; N12 on C13 axial; C14 on C13 equatorial | 4.45 |
| 4 | N12-C13-C14-N15 -21°; C14-N15-C16-C17 -133° | 5.19 |
| 5 | N12-C13-C14-N15 92°; C14-N15-C16-C17 133°; C2 on C3 equatorial; C8 on C7 axial; N12 on C13 equatorial; C14 on C13 axial | 5.78 |

N#C[C@H]1CCO[C@@H]2OCC[C@@H]2C1

| conformer | shape | relative energy (kcal/mol) |
| --- | --- | --- |
| 1 | differs in other angles | 0.00 |
| 2 | differs in other angles | 0.20 |
| 3 | differs in other angles | 0.90 |
| 4 | differs in other angles | 1.22 |